Conformers (computed, gas phase, atoms numbered as in the SMILES, hydrogens last, machine-learned potential, ±0.4 kJ/mol)

CN(C)[C@H]1CS[C@H]2[C@@H](CCC[C@@H]2CC2CCCCC2)C1

conformer	shape	energy above the lowest (kJ/mol)
1	C1-N2-C4-C5 46°; C11-C12-C13-C14 56°; C12-C13-C14-C15 180°	0.0
2	C1-N2-C4-C5 48°; C11-C12-C13-C14 -87°; C12-C13-C14-C15 -173°	6.8
3	C1-N2-C4-C5 46°; C11-C12-C13-C14 62°; C12-C13-C14-C15 41°	13.6
4	C1-N2-C4-C5 -169°; C11-C12-C13-C14 56°; C12-C13-C14-C15 -94°	15.1
5	C1-N2-C4-C5 -170°; C11-C12-C13-C14 61°; C12-C13-C14-C15 41°	20.2

CN(C)[C@H]1CS[C@@H]2[C@H](CC3CCCCC3)CCC[C@H]2C1

conformer	shape	energy above the lowest (kJ/mol)
1	C1-N2-C4-C5 69°; C7-C8-C9-C10 -177°; C8-C9-C10-C11 -60°	0.0
2	C1-N2-C4-C5 -57°; C7-C8-C9-C10 107°; C8-C9-C10-C11 -174°	0.5
3	C1-N2-C4-C5 67°; C7-C8-C9-C10 137°; C8-C9-C10-C11 57°	6.6
4	C1-N2-C4-C5 70°; C7-C8-C9-C10 103°; C8-C9-C10-C11 174°	11.4

CN(C)[C@H]1CS[C@H]2CCC[C@H]3CCCCC[C@]32C1

conformer	shape	energy above the lowest (kJ/mol)
1	C1-N2-C4-C5 -49°	0.0
2	C1-N2-C4-C5 34°; N2 on C4 axial; C8 on C7 equatorial; C16 on C17 axial; C11 on C17 equatorial; S6 on C7 equatorial; C12 on C11 equatorial; C16 on C17 axial; C18 on C17 equatorial	1.1
3	C1-N2-C4-C5 170°	2.4
4	C1-N2-C4-C5 -174°	2.9
5	C1-N2-C4-C5 156°	5.4

CN(C)[C@H]1CS[C@H]2CCC[C@@H]3CCCCC[C@]32C1

conformer	shape	energy above the lowest (kJ/mol)
1	C1-N2-C4-C5 -49°	0.0
2	C1-N2-C4-C5 171°	2.0
3	C1-N2-C4-C5 -179°	2.6
4	C1-N2-C4-C5 -64°	10.1